Reaction energies, computed (gas phase, 298.15 K, from a machine-learned potential, ±0.02 eV)

reaction	type	reaction enthalpy (eV)
c1ccc(OC2CCN2)cc1 + ClCl (chlorine) = Clc1ccc(OC2CCN2)cc1 + Cl (hydrogen chloride)	chlorination of the aromatic ring	-1.279
c1ccc(OC2CCN2)cc1 + ClCl (chlorine) = Clc1cccc(OC2CCN2)c1 + Cl (hydrogen chloride)	chlorination of the aromatic ring	-1.289
c1csc(C2CCN2)c1 + ClCl (chlorine) = ClC1CNC1c1cccs1 + Cl (hydrogen chloride)	chlorination of a saturated carbon	-1.302
c1csc(C2CCN2)c1 + ClCl (chlorine) = ClC1(c2cccs2)CCN1 + Cl (hydrogen chloride)	chlorination of a saturated carbon	-1.470
C1CC(C2CC2)O1 + [H][H] (hydrogen) = CCCC1CCO1	opening of the three-membered ring with hydrogen	-1.563
C1CC(C2CC2)O1 + ClCl (chlorine) = ClC1COC1C1CC1 + Cl (hydrogen chloride)	chlorination of a saturated carbon	-1.311
C1COC1 + ClCl (chlorine) = ClC1COC1 + Cl (hydrogen chloride)	chlorination of a saturated carbon	-1.298
C1COC1 + ClCl (chlorine) = ClC1CCO1 + Cl (hydrogen chloride)	chlorination of a saturated carbon	-1.503
CC(=O)C1CCO1 + ClCl (chlorine) = CC(=O)C1OCC1Cl + Cl (hydrogen chloride)	chlorination of a saturated carbon	-1.250
CC(=O)C1CCO1 + C (methane) = CC1CCO1 + CC=O (acetaldehyde)	exchange of groups with methane	0.293
CC(=O)OC1CCO1 + C (methane) = CC (ethane) + O=COC1CCO1	exchange of groups with methane	0.443
CC(=O)OC1CCO1 + O (water) = CC(=O)O (acetic acid) + OC1CCO1	hydrolysis of the C(=O)-O bond	0.026